Calculated conformers of C1CC1[C@H]1N[C@@H]1C1CC1 (gas phase, atoms numbered as in the SMILES, hydrogens last, machine-learned potential, ±0.004 eV):

conformer: shape | energy above the lowest (eV)
- 1: C2-C3-C4-N5 52°; N5-C6-C7-C8 -58° | 0.000
- 2: C2-C3-C4-N5 51°; N5-C6-C7-C8 51° | 0.019
- 3: C2-C3-C4-N5 178°; N5-C6-C7-C8 -130° | 0.060
- 4: C2-C3-C4-N5 178°; N5-C6-C7-C8 51° | 0.079